# Geometry, computed (isolated molecules, Å, at the energy minimum)

34
C11H17F3N2S
N -1.4191 2.3142 -2.2285
H 1.0560 -1.5969 2.7226
C 0.7073 -0.1310 0.4939
C 0.5216 -3.6012 2.1524
H 2.9735 -1.5381 1.0029
H 2.5912 -1.6757 -0.7145
F -0.8030 3.4978 -4.0264
H -2.7366 1.0202 -1.2296
C 1.9396 -4.1161 1.9623
C 2.3000 -2.0088 0.2813
C -0.2239 1.8746 -0.2254
H 1.9867 -5.1965 2.0894
C -1.6454 2.3030 0.1337
H -0.1369 -4.0971 1.4369
C -2.4094 2.0548 -1.1613
H 0.1982 -2.0624 -0.1713
C 0.8527 -1.6184 0.5800
H 2.6143 -3.6631 2.6920
C -1.7503 3.3395 -3.1008
H -2.0445 1.7443 0.9773
C -0.0712 2.4241 -1.6414
H 0.1771 -3.8667 3.1543
N -0.1553 0.4233 -0.2518
H 0.6486 1.8535 -2.2232
H 1.3812 0.4646 1.1278
H -3.2739 2.7053 -1.2719
F -2.9112 3.1009 -3.7119
H -1.6478 3.3660 0.3767
H 0.5279 2.3040 0.4462
H -0.5990 -1.7618 2.1572
H 0.2547 3.4660 -1.5931
F -1.8951 4.5609 -2.5101
C 0.4254 -2.0899 1.9741
S 2.5665 -3.7930 0.3000

Structure: FC(F)(F)N1CC[C@@H](/N=C/[C@@H]2CCCSC2)C1

34
C11H17F3N2S
H 2.7703 0.2486 1.7247
N -0.0466 -0.0576 3.4062
H 1.0653 2.3125 1.4343
H 2.3322 1.1829 3.1681
H -1.7653 1.1022 -2.0261
H 0.7608 -1.3861 -3.9741
C -0.8837 1.2990 -2.6409
C 0.3332 0.5904 -2.0385
C 1.2279 -0.6561 2.9797
H -1.4901 -1.4437 -5.0064
F -0.7235 -1.9117 4.4656
H 0.8399 2.2775 -0.6965
H -0.2346 -2.6242 -3.2168
H 1.7440 -1.0839 3.8348
C -1.0896 -0.9490 3.6172
H -0.7247 -1.1213 -1.3103
H 0.9915 -1.3744 -1.4875
H -0.4977 1.9881 3.1752
C -0.3685 1.1034 2.5536
H -0.7322 2.3784 -2.6750
H 1.0739 -1.4282 2.2225
C -1.3429 -0.9854 -4.0296
H 1.1878 0.8105 -2.6883
H -2.2380 -1.1728 -3.4330
C 0.1257 -0.9169 -1.9662
F -2.1563 -0.3199 4.1184
F -1.5281 -1.5847 2.5018
C 0.6155 1.2014 -0.6971
N 0.5712 0.5406 0.3832
S -1.2123 0.7898 -4.3394
C 1.9502 0.5368 2.3776
C 0.8354 1.2573 1.6190
H -1.2800 0.9419 1.9788
C -0.1107 -1.5455 -3.3353

Structure: FC(F)(F)N1CC[C@@H](/N=C/[C@H]2CCCSC2)C1